Bond strengths, calculated (isolated molecules, 298.15 K, some bonds left out, from a machine-learned potential, ±0.5 kcal/mol)

**CC(=O)OCC#CCF**

bond  radicals formed                         bond dissociation enthalpy (kcal/mol)
C-O   CC([O])=O + [CH2]C#CCF                  74.5
C-H   CC(=O)O[CH]C#CCF + hydrogen atom, [H]   87.1
C-H   CC(=O)OCC#C[CH]F + hydrogen atom, [H]   88.8
C-C   methyl radical, [CH3] + O=[C]OCC#CCF    94.9
C-F   [CH2]C#CCOC(C)=O + fluorine atom, [F]   97.9
C-H   [CH2]C(=O)OCC#CCF + hydrogen atom, [H]  98.6
C-O   acetyl radical, C[C]=O + [O]CC#CCF      100.2
C-C   [CH2]OC(C)=O + [C]#CCF                  121.9
C-C   [C]#CCOC(C)=O + [CH2]F                  123.8

**CC#CCSC(C)=O**

bond  radicals formed                        bond dissociation enthalpy (kcal/mol)
C-S   [CH2]C#CC + CC(=O)[S]                  64.1
C-S   CC#CC[S] + acetyl radical, C[C]=O      75.6
C-C   CC#CCS[C]=O + methyl radical, [CH3]    83.4
C-H   CC#C[CH]SC(C)=O + hydrogen atom, [H]   84.2
C-H   [CH2]C#CCSC(C)=O + hydrogen atom, [H]  91.0
C-H   [CH2]C(=O)SCC#CC + hydrogen atom, [H]  97.1
C-C   [C]#CC + [CH2]SC(C)=O                  116.4
C-C   methyl radical, [CH3] + [C]#CCSC(C)=O  126.2

**C#Cc1cocc1OC**

bond  radicals formed                        bond dissociation enthalpy (kcal/mol)
C-O   C#Cc1cocc1[O] + methyl radical, [CH3]  60.5
C-H   C#Cc1cocc1O[CH2] + hydrogen atom, [H]  98.5
C-O   C#Cc1[c]coc1 + methoxy radical, C[O]   105.7
C-H   C#Cc1[c]occ1OC + hydrogen atom, [H]    120.2
C-H   C#Cc1co[c]c1OC + hydrogen atom, [H]    120.9
C-H   [C]#Cc1cocc1OC + hydrogen atom, [H]    129.2
C-C   [C]#C + COc1[c]coc1                    147.3

**O=S(=O)(O)OCCCO**

bond  radicals formed                              bond dissociation enthalpy (kcal/mol)
O-S   O=[S](=O)O + [O]CCCO                         88.3
C-C   [CH2]COS(=O)(=O)O + [CH2]O                   91.7
O-S   O=[S](=O)OCCCO + hydroxyl radical, [OH]      95.1
C-O   [O]S(=O)(=O)O + [CH2]CCO                     95.2
C-C   [CH2]OS(=O)(=O)O + [CH2]CO                   96.5
C-H   O=S(=O)(O)OCC[CH]O + hydrogen atom, [H]      96.7
C-O   [CH2]CCOS(=O)(=O)O + hydroxyl radical, [OH]  98.4
C-H   O=S(=O)(O)O[CH]CCO + hydrogen atom, [H]      98.9
C-H   O=S(=O)(O)OC[CH]CO + hydrogen atom, [H]      99.8
O-H   [O]CCCOS(=O)(=O)O + hydrogen atom, [H]       107.8
O-H   [O]S(=O)(=O)OCCCO + hydrogen atom, [H]       111.8

**CC(C)(C#N)C[N+](=O)[O-]**

bond  radicals formed                                   bond dissociation enthalpy (kcal/mol)
C-N   [CH2]C(C)(C)C#N + O=[N+][O-]                      59.8
C-C   C[C](C)C#N + [CH2][N+](=O)[O-]                    76.8
C-C   methyl radical, [CH3] + C[C](C#N)C[N+](=O)[O-]    81.1
C-H   CC(C)(C#N)[CH][N+](=O)[O-] + hydrogen atom, [H]   99.3
C-H   [CH2]C(C)(C#N)C[N+](=O)[O-] + hydrogen atom, [H]  103.9
C-C   C[C](C)C[N+](=O)[O-] + [C]#N                      113.1

**FCc1ccncc1**

bond  radicals formed                     bond dissociation enthalpy (kcal/mol)
C-H   F[CH]c1ccncc1 + hydrogen atom, [H]  87.7
C-F   fluorine atom, [F] + [CH2]c1ccncc1  99.5
C-C   [CH2]F + [c]1ccncc1                 102.8
C-H   FCc1c[c]ncc1 + hydrogen atom, [H]   107.4
C-H   FCc1[c]cncc1 + hydrogen atom, [H]   113.1

**O=CCC(=O)C=CO**

bond  radicals formed                           bond dissociation enthalpy (kcal/mol)
C-C   formyl radical, [CH]=O + [CH2]C(=O)C=CO   75.7
C-C   [CH2]C=O + O=[C]C=CO                      79.4
C-H   O=C[CH]C(=O)C=CO + hydrogen atom, [H]     89.3
C-H   O=[C]CC(=O)C=CO + hydrogen atom, [H]      89.8
O-H   [O]C=CC(=O)CC=O + hydrogen atom, [H]      94.2
C-C   O=[C]CC=O + [CH]=CO                       108.2
C-H   O=CCC(=O)[C]=CO + hydrogen atom, [H]      117.1
C-O   [CH]=CC(=O)CC=O + hydroxyl radical, [OH]  119.6

**COCOCCN**

bond  radicals formed                    bond dissociation enthalpy (kcal/mol)
C-C   [CH2]OCOC + [CH2]N                 81.1
C-O   methyl radical, [CH3] + NCCOC[O]   83.2
C-O   COC[O] + [CH2]CN                   86.5
C-N   [CH2]COCOC + amino radical, [NH2]  87.1
C-O   methoxy radical, C[O] + [CH2]OCCN  88.9
C-O   [CH2]OC + NCC[O]                   89.0
C-H   COCOC[CH]N + hydrogen atom, [H]    91.4
C-H   COCO[CH]CN + hydrogen atom, [H]    96.6
C-H   CO[CH]OCCN + hydrogen atom, [H]    97.3
C-H   [CH2]OCOCCN + hydrogen atom, [H]   98.3
N-H   COCOCC[NH] + hydrogen atom, [H]    100.7